Enthalpies of isomers (computed, isolated molecules, 298.15 K)

**C13H12F2O (±0.3 kcal/mol)**

isomer,ΔH relative to the lowest isomer listed (kcal/mol)
FC(F)[C@@H]1C=C[C@H](Oc2ccccc2)C=C1,0.0
FC(F)[C@@H]1C=C[C@@H](Oc2ccccc2)C=C1,0.1

**C12H16FN (±0.6 kcal/mol)**

isomer,ΔH relative to the lowest isomer listed (kcal/mol)
CC(C)(C)c1cc(C2CC2)cc(F)n1,0.0
C/N=C(\Cc1ccc(F)cc1)C(C)C,2.2

**C6H11N3O (±0.5 kcal/mol)**

isomer,ΔH relative to the lowest isomer listed (kcal/mol)
CC(=O)NC[C@H](N)CC#N,0.0
N#CCCC(=O)NCCN,2.5
CN(C)CNC(=O)CC#N,14.2
CN(C)CC(=O)NCC#N,17.7
CO/C(CCC#N)=N/CN,27.8
CC(=O)CCCCN=[N+]=[N-],47.8

**C10H13NS (±0.5 kcal/mol)**

isomer,ΔH relative to the lowest isomer listed (kcal/mol)
CSC/C=C/c1cccc(N)c1,0.0
NCC/C=C/c1cccc(S)c1,4.4
NCc1cccc(/C=C/CS)c1,4.6
SN1CC[C@H](c2ccccc2)C1,6.0
CSc1cccc(/C=C/CN)c1,6.4